Enthalpies of homolysis, computed (gas phase, 298.15 K, ±0.5 kcal/mol)

O=CC(O)C(O)[N+](=O)[O-]

bond,radicals formed,enthalpy of homolysis (kcal/mol)
O-H,[O]C(C(O)C=O)[N+](=O)[O-] + [H],111.1
O-H,[O]C(C=O)C(O)[N+](=O)[O-] + [H],110.5
C-O,O=CC(O)[CH][N+](=O)[O-] + [OH],98.7
C-H,O=[C]C(O)C(O)[N+](=O)[O-] + [H],92.7
C-O,O=C[CH]C(O)[N+](=O)[O-] + [OH],89.6
C-H,O=CC(O)[C](O)[N+](=O)[O-] + [H],89.2
C-H,O=C[C](O)C(O)[N+](=O)[O-] + [H],82.1
C-C,[CH]=O + O=[N+]([O-])C(O)[CH]O,78.0
C-C,O=C[CH]O + O=[N+]([O-])[CH]O,58.7
C-N,O=CC(O)[CH]O + O=[N+][O-],57.5

COCC(=O)C=CCBr

bond,radicals formed,enthalpy of homolysis (kcal/mol)
C-H,COCC(=O)[C]=CCBr + [H],109.4
C-H,COCC(=O)C=[C]CBr + [H],107.1
C-C,[CH]=CC(=O)COC + [CH2]Br,100.8
C-H,[CH2]OCC(=O)C=CCBr + [H],96.6
C-C,COC[C]=O + [CH]=CCBr,96.0
C-O,[CH3] + [O]CC(=O)C=CCBr,83.2
C-H,CO[CH]C(=O)C=CCBr + [H],83.1
C-H,COCC(=O)C=C[CH]Br + [H],82.9
C-C,[CH2]OC + O=[C]C=CCBr,78.7
C-O,C[O] + [CH2]C(=O)C=CCBr,77.6
C-Br,[CH2]C=CC(=O)COC + [Br],51.8